Computed conformers of CC(=O)N[C@H]1CC[C@@H](N)CC1 (gas phase, atoms numbered as in the SMILES, hydrogens last, machine-learned potential, ±0.1 kcal/mol)

| conformer | shape | relative energy (kcal/mol) |
| --- | --- | --- |
| 1 | C1-C2-N4-C5 175°; C2-N4-C5-C6 156°; C7-C8-N9-H22 -63°; N4 on C5 equatorial; N9 on C8 axial | 0.00 |
| 2 | C1-C2-N4-C5 177°; C2-N4-C5-C6 158°; C7-C8-N9-H22 69°; N4 on C5 equatorial; N9 on C8 axial | 1.12 |
| 3 | C1-C2-N4-C5 13°; C2-N4-C5-C6 86°; C7-C8-N9-H22 -178°; N4 on C5 equatorial; N9 on C8 axial | 2.52 |
| 4 | C1-C2-N4-C5 13°; C2-N4-C5-C6 85°; C7-C8-N9-H22 57°; N4 on C5 equatorial; N9 on C8 axial | 3.75 |
| 5 | C1-C2-N4-C5 9°; C2-N4-C5-C6 -61°; C7-C8-N9-H22 -178°; N4 on C5 equatorial; N9 on C8 axial | 5.78 |